**Electron affinities of radicals, computed (isolated molecules, 298.15 K, ±0.8 kcal/mol)**

| radical | anion | electron affinity (kcal/mol) |
| --- | --- | --- |
| C[C](C#N)N1CCCC(C=O)C1 | C[C-](C#N)N1CCCC(C=O)C1 | 29.0 |
| CC(C#CN1COC2COCCC[N]C2C1)c1cnns1 | CC(C#CN1COC2COCCC[N-]C2C1)c1cnns1 | 38.2 |
| CC(C#N)N1CCC[C](C=O)C1 | CC(C#N)N1CCC[C-](C=O)C1 | 45.8 |
| CC(C(=O)Nc1ccc(C=N[O])cc1)n1cnc2ccccc21 | CC(C(=O)Nc1ccc(C=N[O-])cc1)n1cnc2ccccc21 | 50.4 |
| C[C](C(=O)Nc1ccc(C=NO)cc1)n1cnc2ccccc21 | C[C-](C(=O)Nc1ccc(C=NO)cc1)n1cnc2ccccc21 | 57.0 |
| CC(C(=O)CC[O])(C(=NO)c1cccnc1B(O)O)c1nccs1 | CC(C(=O)CC[O-])(C(=NO)c1cccnc1B(O)O)c1nccs1 | 60.9 |
| CC(C(=O)[CH]CO)(C(=NO)c1cccnc1B(O)O)c1nccs1 | CC(C(=O)[CH-]CO)(C(=NO)c1cccnc1B(O)O)c1nccs1 | 71.3 |
| CC(C(=O)CCO)(C(=N[O])c1cccnc1B(O)O)c1nccs1 | CC(C(=O)CCO)(C(=N[O-])c1cccnc1B(O)O)c1nccs1 | 74.2 |
| CC(C(=O)[N]c1ccc(C=NO)cc1)n1cnc2ccccc21 | CC(C(=O)[N-]c1ccc(C=NO)cc1)n1cnc2ccccc21 | 78.2 |
| CC(C(=O)CCO)(C(=NO)c1cccnc1B([O])O)c1nccs1 | CC(C(=O)CCO)(C(=NO)c1cccnc1B([O-])O)c1nccs1 | 91.1 |
| CC(Br)N(c1ccncn1)c1ccnc(C([O])=O)n1 | CC(Br)N(c1ccncn1)c1ccnc(C(=O)[O-])n1 | 93.0 |